Distorted molecules, calculated positions (Å) and forces (eV/Å, ±0.009). Atoms in the order of the SMILES, hydrogens last

## COC/N=C(\CCF)OC

Energy above the relaxed shape: 1.08 eV

{"atoms": ["C", "O", "C", "N", "C", "C", "C", "F", "O", "C", "H", "H", "H", "H", "H", "H", "H", "H", "H", "H", "H", "H"],
 "positions": [[-1.0, 2.65, 1.16], [0.24, 1.96, 1.18], [0.64, 1.56, -0.11], [-0.22, 0.55, -0.69], [-0.14, -0.63, -0.21], [0.65, -1.31, 0.78], [1.86, -2.0, 0.37], [2.71, -1.22, -0.41], [-0.89, -1.63, -0.72], [-1.71, -1.28, -1.83], [-0.94, 3.53, 0.52], [-1.2, 2.95, 2.19], [-1.8, 2.01, 0.8], [0.63, 2.42, -0.78], [1.67, 1.21, -0.01], [1.12, -0.33, 1.49], [0.11, -1.77, 1.54], [2.45, -2.42, 1.18], [1.49, -2.81, -0.27], [-2.22, -2.19, -2.11], [-1.1, -0.9, -2.65], [-2.43, -0.51, -1.54]],
 "forces": [[-0.01, 0.02, 0.05], [-0.01, -0.01, -0.05], [0.11, 0.06, 0.04], [0.19, -0.13, 0.44], [-1.1, -0.72, -1.6], [3.52, 6.52, 4.56], [0.48, -1.83, -1.33], [-0.31, 0.13, 0.23], [-0.88, 0.07, -0.92], [-0.11, -0.06, -0.02], [0.0, 0.01, 0.0], [0.01, -0.01, -0.04], [-0.01, -0.01, 0.0], [-0.01, 0.01, -0.01], [-0.02, 0.01, 0.01], [-1.22, -2.49, -1.71], [-1.06, -1.25, 0.6], [-0.21, 0.15, 0.08], [0.64, -0.43, -0.3], [-0.02, 0.0, -0.02], [0.0, 0.0, 0.0], [0.01, -0.02, -0.01]]}

Bond to hydrogen, length, relaxed length, force on H away from its neighbour:
C1–H11 1.09 1.09 0.01
C1–H12 1.09 1.09 -0.04
C1–H13 1.09 1.09 0.01
C3–H14 1.09 1.09 0.01
C3–H15 1.09 1.09 -0.02
C6–H16 1.30 1.08 -3.26
C6–H17 1.04 1.09 1.54
C7–H18 1.09 1.09 -0.11
C7–H19 1.10 1.10 0.28
C10–H20 1.08 1.08 0.01
C10–H21 1.09 1.09 0.00
C10–H22 1.09 1.09 -0.02

## CN(C=O)CC(C)(C)C

Energy above the relaxed shape: 5.68 eV

{"atoms": ["C", "N", "C", "O", "C", "C", "C", "C", "C", "H", "H", "H", "H", "H", "H", "H", "H", "H", "H", "H", "H", "H", "H", "H"],
 "positions": [[1.6, 0.66, 1.85], [1.23, 0.7, 0.3], [1.85, 1.86, -0.28], [1.53, 1.89, -1.5], [0.82, -0.48, -0.22], [-0.84, -0.5, -0.43], [-1.28, 0.71, -1.28], [-1.43, -0.62, 1.03], [-1.13, -1.68, -1.18], [0.73, 0.47, 2.45], [2.42, -0.19, 1.99], [2.05, 1.59, 2.26], [2.14, 2.43, 0.37], [1.18, -0.4, -1.37], [1.14, -1.39, 0.35], [-0.93, 0.78, -2.21], [-2.37, 0.64, -1.26], [-0.91, 1.76, -0.77], [-0.97, -1.09, 1.62], [-1.06, 0.47, 1.38], [-2.6, -0.59, 0.8], [-0.73, -2.56, -0.62], [-0.64, -1.67, -2.12], [-2.2, -1.77, -1.26]],
 "forces": [[1.9, -1.47, -1.36], [3.99, 4.63, 7.4], [-8.58, -11.28, -10.8], [2.59, 2.16, 1.89], [-2.43, -1.56, -5.1], [3.45, 1.34, 1.81], [-0.97, 2.04, 6.71], [-6.82, 11.99, -10.28], [-0.26, -3.07, 0.48], [-0.3, -0.37, 0.01], [-1.92, 1.69, -0.19], [-0.36, -0.52, -0.93], [4.08, 7.2, 6.68], [-0.4, -0.86, 2.47], [-0.03, 0.97, -0.66], [1.58, -0.39, -3.85], [0.05, 0.58, -0.25], [-1.2, -2.53, -1.06], [5.53, -8.14, 7.81], [-1.7, -1.72, -0.3], [2.39, -0.53, 1.65], [-0.5, 0.27, -0.46], [0.26, -0.04, -1.29], [-0.33, -0.4, -0.38]]}

Bond to hydrogen, length, relaxed length, force on H away from its neighbour:
C1–H10 1.07 1.08 0.31
C1–H11 1.19 1.10 -2.55
C1–H12 1.11 1.09 -0.92
C3–H13 0.91 1.11 10.56
C5–H14 1.21 1.09 -2.53
C5–H15 1.12 1.09 -1.13
C7–H16 1.00 1.09 4.12
C7–H17 1.09 1.10 -0.09
C7–H18 1.22 1.09 -2.97
C8–H19 0.88 1.10 12.42
C8–H20 1.20 1.09 -2.17
C8–H21 1.19 1.09 -2.68
C9–H22 1.12 1.10 -0.62
C9–H23 1.06 1.08 1.26
C9–H24 1.08 1.08 0.39